Computed reaction energies (isolated molecules, 298.15 K, ±0.02 eV):

reaction	type	reaction enthalpy (eV)
CCC + CCCCS(C)(=O)=O -> CC(C)CCCS(C)(=O)=O + C	reverse of the exchange of groups with methane	-0.177
CC + CCCCCS(C)(=O)=O -> CC(C)CCCS(C)(=O)=O + C	reverse of the exchange of groups with methane	-0.174
CCCC(C)C + C[N+](=O)[O-] -> CC(C)CCC[N+](=O)[O-] + C	reverse of the exchange of groups with methane	-0.236
CC(C)CCCN + 2 O -> CC(C)CCC[N+](=O)[O-] + 3 [H][H]	reverse of the reduction of the nitro group with hydrogen	4.404
CC(Cl)CBr + Cl -> CCCBr + ClCl	reverse of the chlorination of a saturated carbon	1.334
C=CC + Br -> CCCBr	reverse of the loss of hydrogen bromide	-0.726
CCC + COC(C)=O -> CCCC(=O)OC + C	reverse of the exchange of groups with methane	-0.119
CCC(Cl)C(=O)OC + Cl -> CCCC(=O)OC + ClCl	reverse of the chlorination of a saturated carbon	1.160
2 CCC -> CCCCC + C	reverse of the exchange of groups with methane	-0.117
CCC(Cl)CC + Cl -> CCCCC + ClCl	reverse of the chlorination of a saturated carbon	1.403
CCCCC(O)OC -> CCCCC=O + CO	reverse of the addition of methanol to the carbonyl group	0.507
CCCCC(O)O -> CCCCC=O + O	reverse of the hydration of the carbonyl group	0.301
CCC(=O)OC + CCCC -> CCCCCC(=O)OC + C	reverse of the exchange of groups with methane	-0.112
CCCCCC(=O)OCCl + Cl -> CCCCCC(=O)OC + ClCl	reverse of the chlorination of a saturated carbon	1.165
CCCCC(Cl)C(C)(C)C + Cl -> CCCCCC(C)(C)C + ClCl	reverse of the chlorination of a saturated carbon	1.351
CC + CCCCC(C)(C)C -> CCCCCC(C)(C)C + C	reverse of the exchange of groups with methane	-0.117
CC(Cl)CCCC(F)(F)F + Cl -> CCCCCC(F)(F)F + ClCl	reverse of the chlorination of a saturated carbon	1.370
CCC(F)(F)F + CCCC -> CCCCCC(F)(F)F + C	reverse of the exchange of groups with methane	-0.112
CCCCCC(C)C -> CCCCCC1CC1 + [H][H]	reverse of the opening of the three-membered ring with hydrogen	1.617
CC + CCCCC1CC1 -> CCCCCC1CC1 + C	reverse of the exchange of groups with methane	-0.117
CCC + CCCCC -> CCCCCCC + C	reverse of the exchange of groups with methane	-0.118
CCCCCCCCl + Cl -> CCCCCCC + ClCl	reverse of the chlorination of a saturated carbon	1.256
CCC(Cl)CCCCl + Cl -> CCCCCCCl + ClCl	reverse of the chlorination of a saturated carbon	1.407
C=CCCCC + Cl -> CCCCCCCl	reverse of the loss of hydrogen chloride	-0.645